## Conformers of C=C[C@@H](CC)C[C@@H](C=C)C1CCC1, computed (gas phase, atoms numbered as in the SMILES, hydrogens last, machine-learned potential, ±0.1 kcal/mol)

conformer: shape | ΔE (kcal/mol)
1: C1-C2-C3-C4 -14°; C2-C3-C4-C5 -170°; C2-C3-C6-C7 57°; C3-C6-C7-C8 59°; C6-C7-C8-C9 -125° | 0.00
2: C1-C2-C3-C4 118°; C2-C3-C4-C5 -64°; C2-C3-C6-C7 64°; C3-C6-C7-C8 66°; C6-C7-C8-C9 -120° | 0.01
3: C1-C2-C3-C4 119°; C2-C3-C4-C5 -64°; C2-C3-C6-C7 175°; C3-C6-C7-C8 175°; C6-C7-C8-C9 -121° | 0.26
4: C1-C2-C3-C4 119°; C2-C3-C4-C5 -63°; C2-C3-C6-C7 67°; C3-C6-C7-C8 73°; C6-C7-C8-C9 12° | 0.88
5: C1-C2-C3-C4 6°; C2-C3-C4-C5 73°; C2-C3-C6-C7 66°; C3-C6-C7-C8 60°; C6-C7-C8-C9 -123° | 1.09